**Bond lengths and angles of O=S(=O)(Nc1cnc2[nH]cnc2c1)[C@@H]1C[C@H](NO)CCC[C@@H]1F, calculated (isolated molecules, atoms numbered as in the SMILES, hydrogens last)**

| bond | length (Å) |
| --- | --- |
| O1=S2 | 1.425 |
| S2=O3 | 1.426 |
| S2-N4 | 1.644 |
| N4-C5 | 1.424 |
| C5:C6 | 1.406 |
| C6:N7 | 1.333 |
| N7:C8 | 1.324 |
| C8:N9 | 1.375 |
| N9:C10 | 1.368 |
| C10:N11 | 1.307 |
| N11:C12 | 1.386 |
| C12:C13 | 1.389 |
| S2-C14 | 1.799 |
| C14-C15 | 1.527 |
| C15-C16 | 1.525 |
| C16-N17 | 1.463 |
| N17-O18 | 1.437 |
| C16-C19 | 1.523 |
| C19-C20 | 1.529 |
| C20-C21 | 1.530 |
| C21-C22 | 1.519 |
| C22-F23 | 1.406 |
| C13:C5 | 1.390 |
| C22-C14 | 1.521 |
| C12:C8 | 1.405 |

| angle | value (degrees) |
| --- | --- |
| O1-S2-O3 | 121.8 |
| O1-S2-N4 | 107.3 |
| O1-S2-C14 | 106.4 |
| O3-S2-N4 | 105.4 |
| O3-S2-C14 | 106.7 |
| N4-S2-C14 | 108.8 |
| S2-N4-C5 | 121.8 |
| N4-C5-C6 | 118.0 |
| N4-C5-C13 | 121.2 |
| C6-C5-C13 | 120.8 |
| C5-C6-N7 | 124.5 |
| C6-N7-C8 | 113.5 |
| N7-C8-N9 | 127.6 |
| N7-C8-C12 | 127.4 |